Conformers (computed, isolated molecules, atoms numbered as in the SMILES, hydrogens last, from a machine-learned potential, ±0.4 kJ/mol)

**O=C(Nc1ccc(O)nc1)Nc1ccon1**

{"conformer": "1", "shape": "O1-C2-N3-C4 0°; C2-N3-C4-C5 0°; C6-C7-O8-H20 180°; O1-C2-N11-C12 179°; C2-N11-C12-C13 -180°; hydrogen bond N3-H···N16 1.90 Å", "relative_energy_kj_per_mol": 0.0}
{"conformer": "2", "shape": "O1-C2-N3-C4 0°; C2-N3-C4-C5 180°; C6-C7-O8-H20 -180°; O1-C2-N11-C12 180°; C2-N11-C12-C13 -180°; hydrogen bond N3-H···N16 1.90 Å", "relative_energy_kj_per_mol": 2.4}
{"conformer": "3", "shape": "O1-C2-N3-C4 0°; C2-N3-C4-C5 0°; C6-C7-O8-H20 -180°; O1-C2-N11-C12 1°; C2-N11-C12-C13 -1°", "relative_energy_kj_per_mol": 14.0}
{"conformer": "4", "shape": "O1-C2-N3-C4 0°; C2-N3-C4-C5 180°; C6-C7-O8-H20 180°; O1-C2-N11-C12 0°; C2-N11-C12-C13 0°", "relative_energy_kj_per_mol": 17.1}
{"conformer": "5", "shape": "O1-C2-N3-C4 0°; C2-N3-C4-C5 -1°; C6-C7-O8-H20 0°; O1-C2-N11-C12 179°; C2-N11-C12-C13 -179°; hydrogen bond N3-H···N16 1.90 Å", "relative_energy_kj_per_mol": 19.4}

**CC(C)(C)c1ccc(C=O)nc1**

{"conformer": "1", "shape": "C1-C2-C5-C6 -120°; C7-C8-C9-O10 0°", "relative_energy_kj_per_mol": 0.0}
{"conformer": "2", "shape": "C1-C2-C5-C6 0°; C7-C8-C9-O10 -180°", "relative_energy_kj_per_mol": 17.5}

**NC(=O)c1cnnc(OC[C@H]2CCCC[C@H]2[N+](=O)[O-])n1**

{"conformer": "1", "shape": "H21-N1-C2-O3 -179°; N1-C2-C4-C5 179°; N7-C8-O9-C10 0°; C8-O9-C10-C11 -80°; O9-C10-C11-C12 179°; C10 on C11 equatorial; N17 on C16 axial", "relative_energy_kj_per_mol": 0.0}
{"conformer": "2", "shape": "H21-N1-C2-O3 3°; N1-C2-C4-C5 177°; N7-C8-O9-C10 -6°; C8-O9-C10-C11 -75°; O9-C10-C11-C12 -178°; C10 on C11 axial; N17 on C16 equatorial", "relative_energy_kj_per_mol": 1.1}
{"conformer": "3", "shape": "H21-N1-C2-O3 2°; N1-C2-C4-C5 177°; N7-C8-O9-C10 -6°; C8-O9-C10-C11 -172°; O9-C10-C11-C12 -55°; C10 on C11 equatorial; N17 on C16 axial", "relative_energy_kj_per_mol": 5.3}
{"conformer": "4", "shape": "H21-N1-C2-O3 1°; N1-C2-C4-C5 -180°; N7-C8-O9-C10 -1°; C8-O9-C10-C11 80°; O9-C10-C11-C12 51°; C10 on C11 axial; N17 on C16 equatorial", "relative_energy_kj_per_mol": 7.6}

**NC(=O)c1cnnc(OC[C@H]2CCCC[C@@H]2[N+](=O)[O-])n1**

{"conformer": "1", "shape": "H21-N1-C2-O3 2°; N1-C2-C4-C5 176°; N7-C8-O9-C10 -6°; C8-O9-C10-C11 -75°; O9-C10-C11-C12 -178°; C10 on C11 equatorial; N17 on C16 equatorial", "relative_energy_kj_per_mol": 0.0}
{"conformer": "2", "shape": "H21-N1-C2-O3 1°; N1-C2-C4-C5 179°; N7-C8-O9-C10 -4°; C8-O9-C10-C11 -177°; O9-C10-C11-C12 -64°; C10 on C11 equatorial; N17 on C16 equatorial", "relative_energy_kj_per_mol": 2.7}
{"conformer": "3", "shape": "H21-N1-C2-O3 -178°; N1-C2-C4-C5 -177°; N7-C8-O9-C10 6°; C8-O9-C10-C11 170°; O9-C10-C11-C12 170°; C10 on C11 equatorial; N17 on C16 equatorial", "relative_energy_kj_per_mol": 5.7}
{"conformer": "4", "shape": "H21-N1-C2-O3 -180°; N1-C2-C4-C5 -179°; N7-C8-O9-C10 2°; C8-O9-C10-C11 -178°; O9-C10-C11-C12 65°; C10 on C11 equatorial; N17 on C16 equatorial", "relative_energy_kj_per_mol": 6.3}
{"conformer": "5", "shape": "H21-N1-C2-O3 -1°; N1-C2-C4-C5 -178°; N7-C8-O9-C10 -178°; C8-O9-C10-C11 -179°; O9-C10-C11-C12 -61°; C10 on C11 equatorial; N17 on C16 equatorial", "relative_energy_kj_per_mol": 8.6}

**CN(C)c1scc2c1[C@H](Cc1ccc(CO)cc1)CC[C@H]2N(C)C**

{"conformer": "1", "shape": "C1-N2-C4-S5 -19°; C8-C9-C10-C11 -64°; C9-C10-C11-C12 -96°; C13-C14-C15-O16 -53°; C14-C15-O16-H39 -52°", "relative_energy_kj_per_mol": 0.0}
{"conformer": "2", "shape": "C1-N2-C4-S5 -21°; C8-C9-C10-C11 -63°; C9-C10-C11-C12 -95°; C13-C14-C15-O16 134°; C14-C15-O16-H39 -52°", "relative_energy_kj_per_mol": 0.1}
{"conformer": "3", "shape": "C1-N2-C4-S5 -41°; C8-C9-C10-C11 65°; C9-C10-C11-C12 -100°; C13-C14-C15-O16 -126°; C14-C15-O16-H39 52°", "relative_energy_kj_per_mol": 4.4}
{"conformer": "4", "shape": "C1-N2-C4-S5 -30°; C8-C9-C10-C11 170°; C9-C10-C11-C12 107°; C13-C14-C15-O16 -126°; C14-C15-O16-H39 52°", "relative_energy_kj_per_mol": 4.5}
{"conformer": "5", "shape": "C1-N2-C4-S5 97°; C8-C9-C10-C11 168°; C9-C10-C11-C12 -75°; C13-C14-C15-O16 -123°; C14-C15-O16-H39 52°", "relative_energy_kj_per_mol": 4.8}

**CC(C)/C=C/C=C/C=C/CC#N**

{"conformer": "1", "shape": "C1-C2-C4-C5 -119°; C4-C5-C6-C7 -180°; C6-C7-C8-C9 180°; C8-C9-C10-C11 0°", "relative_energy_kj_per_mol": 0.0}
{"conformer": "2", "shape": "C1-C2-C4-C5 -122°; C4-C5-C6-C7 -179°; C6-C7-C8-C9 -179°; C8-C9-C10-C11 1°", "relative_energy_kj_per_mol": 1.2}
{"conformer": "3", "shape": "C1-C2-C4-C5 -119°; C4-C5-C6-C7 180°; C6-C7-C8-C9 180°; C8-C9-C10-C11 123°", "relative_energy_kj_per_mol": 3.0}
{"conformer": "4", "shape": "C1-C2-C4-C5 2°; C4-C5-C6-C7 -179°; C6-C7-C8-C9 -179°; C8-C9-C10-C11 123°", "relative_energy_kj_per_mol": 4.1}
{"conformer": "5", "shape": "C1-C2-C4-C5 3°; C4-C5-C6-C7 -179°; C6-C7-C8-C9 -179°; C8-C9-C10-C11 -122°", "relative_energy_kj_per_mol": 4.1}